# Tautomeric equilibria (calculated, isolated molecules, 298.15 K, ±2 kJ/mol)

| tautomer A | tautomer B | ΔH (A to B) (kJ/mol) | ΔG (A to B) (kJ/mol) |
| --- | --- | --- | --- |
| CC(=O)OC1CCCC1C#N | C=C(O)OC1CCCC1C#N | 106 | 111 |